**Computed conformers of O=C(NC1CCCCC1)c1ccncn1 (gas phase, atoms numbered as in the SMILES, hydrogens last, machine-learned potential, ±0.004 eV)**

conformer	shape	relative energy (eV)
1	O1-C2-N3-C4 -3°; C2-N3-C4-C5 153°; O1-C2-C10-C11 -2°; N3 on C4 equatorial	0.000
2	O1-C2-N3-C4 -1°; C2-N3-C4-C5 156°; O1-C2-C10-C11 -2°; N3 on C4 axial	0.031
3	O1-C2-N3-C4 0°; C2-N3-C4-C5 158°; O1-C2-C10-C11 -2°	0.265
4	O1-C2-N3-C4 -3°; C2-N3-C4-C5 157°; O1-C2-C10-C11 -1°	0.294